Computed geometry (gas phase, Å, at the energy minimum)

**C[C@@]1([Si](C)(C)C)NCC[C@H](N)O1, C8H20N2OSi**

32
C[C@@]1([Si](C)(C)C)NCC[C@H](N)O1 C8H20N2OSi
H 2.066 1.450 1.023
H -1.244 -0.462 3.031
C 2.283 0.427 1.332
H 0.845 -0.598 -3.304
H 0.208 0.161 3.810
H 1.727 -2.460 2.700
C -1.523 -1.249 -0.132
C -0.257 -0.395 -0.144
H -2.062 3.063 -0.589
H 1.511 -0.355 -1.119
H -1.262 -2.291 0.050
H -2.151 0.943 -1.554
H -2.190 -0.907 0.659
C -0.347 0.138 2.871
C -0.268 1.116 -2.579
H -0.658 1.154 2.631
H 0.198 -2.945 1.974
Si 0.704 -0.559 1.497
C 0.091 -0.366 -2.553
C -1.191 1.451 -1.423
H 2.808 0.467 2.288
H -0.750 1.393 -3.517
H -0.579 3.350 -1.197
N 0.602 -0.785 -1.247
N -1.447 2.856 -1.365
H -0.788 -0.967 -2.794
H -2.071 -1.208 -1.072
H 0.640 1.717 -2.474
C 1.101 -2.355 1.813
H 2.970 -0.013 0.607
O -0.603 1.016 -0.190
H 1.637 -2.786 0.966

Rotational constants (GHz): 1.241, 0.580, 0.524

**C=CNC(=O)NC=O, C4H6N2O2**

14
C=CNC(=O)NC=O C4H6N2O2
H -1.442 1.302 2.231
H -2.903 0.167 2.339
C 2.147 0.672 -1.056
C 0.138 -0.814 -0.805
O 1.918 1.481 -0.181
O -0.412 -1.800 -1.244
H 1.664 -0.998 -2.126
C -1.500 -0.313 0.870
H 0.269 0.760 0.465
H -2.009 -1.186 0.493
N 1.362 -0.397 -1.377
H 3.040 0.733 -1.689
C -1.970 0.431 1.870
N -0.302 -0.037 0.210

Rotational constants (GHz): 3.206, 1.534, 1.038

**C#C[C@@H]1CC[C@@H](c2ccco2)C1, C11H12O**

24
C#C[C@@H]1CC[C@@H](c2ccco2)C1 C11H12O
C -1.656 -1.633 2.606
C 2.109 -0.212 -0.742
C 0.752 -0.928 -0.849
H -0.029 2.138 0.384
C -1.216 -0.578 0.734
C -2.848 -1.452 1.992
H -3.808 -1.768 2.360
C 1.755 1.275 -0.584
C 1.108 2.360 -2.937
H 0.864 0.946 1.341
H 2.570 1.840 -0.133
O -0.647 -1.108 1.856
H 0.847 2.788 -3.872
H 0.504 -1.142 -1.887
H 0.761 -1.873 -0.311
H 2.758 -0.398 -1.595
C 0.530 1.206 0.336
H -1.363 -2.092 3.532
H 2.633 -0.533 0.159
H -3.258 -0.445 0.014
C -2.560 -0.762 0.769
C 1.414 1.883 -1.872
C -0.299 0.049 -0.248
H -0.921 0.440 -1.053

Rotational constants (GHz): 2.527, 0.522, 0.487

**CP(C)c1nnc2c(n1)CCCC[C@@H]2OC(=O)[C@@H]1Cc2nn[nH]c21, C15H19N6O2P**

43
CP(C)c1nnc2c(n1)CCCC[C@@H]2OC(=O)[C@@H]1Cc2nn[nH]c21 C15H19N6O2P
H 3.788 -2.099 -1.484
H -1.468 -0.944 4.313
O -1.591 -0.443 1.765
H -1.062 -2.540 5.005
N 1.234 -1.023 -0.845
H 2.195 -1.813 1.269
H -2.628 3.418 -2.072
C -1.905 0.241 0.552
C 3.043 0.937 -3.640
C -0.795 -0.016 -0.447
N 2.560 -1.065 3.151
H 2.211 1.353 -4.204
C -1.662 -1.791 1.696
H 3.242 1.563 -2.771
H 4.010 -0.367 -1.172
C -0.826 -2.448 2.760
C 0.638 -2.033 2.728
C -1.885 1.424 -2.250
C -0.829 -1.820 4.225
H -1.013 -3.518 2.725
P 2.642 -0.791 -3.172
C -0.779 0.557 -1.736
N 1.834 -0.917 4.236
C -2.053 2.725 -1.457
C -2.769 2.559 -0.122
H -3.758 2.129 -0.303
H -1.073 3.184 -1.303
N 1.840 -1.744 2.210
H -2.609 1.743 1.852
H 3.924 0.923 -4.281
C 1.244 -0.442 -2.041
N 0.182 -0.808 -0.051
H 4.910 -1.170 -2.480
H -2.847 -0.144 0.153
C -2.045 1.713 0.920
C 3.960 -1.131 -1.948
N 0.250 0.328 -2.532
H -1.055 2.123 1.133
C 0.645 -1.522 3.972
H -2.825 0.863 -2.225
O -2.284 -2.382 0.855
H -1.655 1.640 -3.291
H -2.937 3.547 0.308

Rotational constants (GHz): 0.280, 0.189, 0.132

**CP(C)COC(=O)CS, C5H11O2PS**

20
CP(C)COC(=O)CS C5H11O2PS
O 1.458 0.756 1.766
S -1.364 2.574 0.340
H -1.292 2.058 -0.892
H 0.919 3.154 -0.170
H -0.542 -1.519 -2.609
H -1.325 -0.436 -1.436
C -0.758 -1.546 1.161
H 1.955 -0.879 -1.403
P 0.143 -2.079 -0.343
H 2.155 -0.910 0.362
O 0.951 0.584 -0.427
H -1.099 -0.513 1.100
C 1.442 -0.774 -0.449
H 0.575 3.123 1.573
C 0.427 2.607 0.630
H -1.893 -2.104 -1.643
H -1.626 -2.193 1.282
C -1.013 -1.463 -1.629
C 1.006 1.222 0.753
H -0.118 -1.662 2.033

Rotational constants (GHz): 1.684, 0.745, 0.642

**O=C(CNS(=O)(=O)c1nsc(F)n1)[C@@H]1CCN[C@@H]2CCC[C@@H]2C1, C13H19FN4O3S2**

42
O=C(CNS(=O)(=O)c1nsc(F)n1)[C@@H]1CCN[C@@H]2CCC[C@@H]2C1 C13H19FN4O3S2
C -0.423 -1.963 -3.667
C 3.073 1.807 1.829
C -1.798 -0.590 1.423
H 0.993 -2.041 -2.048
O 3.229 4.325 2.388
N 3.332 1.461 3.123
H -2.409 -0.063 2.160
O 0.249 0.948 2.610
H -0.890 0.327 -2.193
H -2.702 -0.968 -1.927
H -2.493 -3.103 -0.597
H 0.108 -2.705 -4.260
N 0.982 3.488 1.870
S 3.447 -0.538 1.565
H -1.663 1.069 0.037
C 0.010 -0.235 -0.348
H -1.168 -3.492 -2.357
C -2.709 -1.470 0.583
H -1.100 -1.217 1.977
H 0.416 2.724 0.024
H -2.436 -2.812 -3.378
C -0.573 -0.600 -1.703
O 2.639 3.636 0.060
C -1.802 -1.554 -1.690
H 0.859 0.433 -0.524
N 3.086 0.917 0.870
C -0.194 1.316 1.543
C -0.992 0.426 0.621
H 1.175 -0.584 -3.027
H 0.860 3.361 2.868
H -3.214 -2.166 1.252
S 2.560 3.478 1.469
C 3.553 0.192 3.116
C -1.536 -2.571 -2.815
H -3.488 -0.849 0.114
H -0.912 3.249 1.038
H -0.830 -1.217 -4.352
C 0.051 2.734 1.051
F 3.840 -0.495 4.190
H 0.410 -1.127 0.138
C 0.447 -1.283 -2.617
N -1.987 -2.247 -0.419

Rotational constants (GHz): 0.357, 0.135, 0.128